**Calculated reaction energies (gas phase, 298.15 K, from a machine-learned potential, ±3 kJ/mol)**

reaction,type,ΔH (kJ/mol),ΔG (kJ/mol)
NC(=O)c1cccc(Cl)c1N + hydrogen chloride (Cl) = NC(=O)c1ccccc1N + chlorine (ClCl),reverse of the chlorination of the aromatic ring,126,124
ammonia (N) + O=C(O)c1ccccc1S = NC(=O)c1ccccc1S + water (O),reverse of the hydrolysis of the C(=O)-N bond,-3,-4
COC(=O)c1ccccc1CN + water (O) = NCc1ccccc1C(=O)O + methanol (CO),reverse of the esterification with methanol,16,14